A molecule relaxed and distorted, calculated positions (Å). Atoms in the order of the SMILES, hydrogens last

CN(C)c1cc(-c2ccc(C#N)cc2)on1

Relaxed:
{"atoms": ["C", "N", "C", "C", "C", "C", "C", "C", "C", "C", "C", "N", "C", "C", "O", "N", "H", "H", "H", "H", "H", "H", "H", "H", "H", "H", "H"],
 "positions": [[1.776, -2.917, -1.974], [1.152, -1.785, -2.633], [0.523, -2.101, -3.903], [0.448, -0.924, -1.825], [0.714, -0.605, -0.459], [-0.222, 0.332, -0.159], [-0.524, 1.078, 1.057], [-1.574, 2.0, 1.077], [-1.867, 2.701, 2.236], [-1.11, 2.486, 3.388], [-1.415, 3.21, 4.588], [-1.663, 3.796, 5.556], [-0.058, 1.567, 3.376], [0.23, 0.869, 2.215], [-0.997, 0.572, -1.227], [-0.581, -0.243, -2.288], [1.043, -3.642, -1.603], [2.388, -2.58, -1.141], [2.427, -3.414, -2.687], [-0.369, -2.723, -3.774], [0.229, -1.183, -4.401], [1.243, -2.632, -4.521], [1.476, -1.002, 0.184], [-2.156, 2.16, 0.182], [-2.679, 3.413, 2.255], [0.523, 1.407, 4.272], [1.044, 0.159, 2.209]]}

23.2 kcal/mol higher:
{"atoms": ["C", "N", "C", "C", "C", "C", "C", "C", "C", "C", "C", "N", "C", "C", "O", "N", "H", "H", "H", "H", "H", "H", "H", "H", "H", "H", "H"],
 "positions": [[1.654, -2.984, -2.14], [1.152, -1.785, -2.633], [0.523, -2.101, -3.903], [0.448, -0.924, -1.825], [0.714, -0.605, -0.459], [-0.222, 0.332, -0.159], [-0.524, 1.078, 1.057], [-1.574, 2.0, 1.077], [-1.867, 2.701, 2.236], [-1.11, 2.486, 3.388], [-1.415, 3.21, 4.588], [-1.663, 3.796, 5.556], [-0.058, 1.567, 3.376], [0.23, 0.869, 2.215], [-0.997, 0.572, -1.227], [-0.581, -0.243, -2.288], [1.043, -3.642, -1.603], [2.388, -2.58, -1.141], [2.427, -3.414, -2.687], [-0.369, -2.723, -3.774], [0.229, -1.183, -4.401], [1.243, -2.632, -4.521], [1.476, -1.002, 0.184], [-2.156, 2.16, 0.182], [-2.679, 3.413, 2.255], [0.523, 1.407, 4.272], [1.044, 0.159, 2.209]]}